# Computed geometry (gas phase, Å, at the energy minimum)

## O=[N+]([O-])c1ccc(C/N=C\c2ccccc2)cc1, C14H12N2O2

30
O=[N+]([O-])c1ccc(C/N=C\c2ccccc2)cc1
O -4.279 2.208 -3.083
N -3.137 2.622 -2.947
O -2.581 3.395 -3.714
C -2.378 2.157 -1.781
C -1.070 2.588 -1.620
C -0.359 2.134 -0.519
C -0.945 1.271 0.408
C -0.141 0.823 1.605
N -0.674 -0.389 2.205
C -0.065 -1.497 2.047
C 1.154 -1.803 1.258
C 1.339 -1.341 -0.047
C 2.483 -1.684 -0.756
C 3.457 -2.486 -0.169
C 3.274 -2.961 1.125
C 2.121 -2.634 1.828
C -2.262 0.857 0.217
C -2.988 1.298 -0.882
H -0.632 3.253 -2.347
H 0.667 2.450 -0.381
H 0.910 0.736 1.318
H -0.209 1.600 2.369
H -0.488 -2.347 2.581
H 0.576 -0.735 -0.518
H 2.612 -1.330 -1.769
H 4.347 -2.749 -0.722
H 4.022 -3.593 1.582
H 1.970 -3.016 2.829
H -2.714 0.184 0.931
H -4.008 0.988 -1.049

Rotational constants (GHz): 0.969, 0.186, 0.170

## O=CN(CCF)COC(F)(F)F, C5H7F4NO2

19
O=CN(CCF)COC(F)(F)F
O 1.052 -2.659 1.024
C 0.166 -1.835 1.018
N 0.177 -0.711 0.244
C 1.343 -0.431 -0.578
C 1.250 -1.101 -1.925
F 0.152 -0.593 -2.611
C -0.883 0.220 0.304
O -0.467 1.311 1.163
C -1.298 2.361 1.184
F -2.529 2.025 1.592
F -0.814 3.264 2.014
F -1.439 2.927 -0.021
H -0.743 -1.922 1.630
H 2.225 -0.799 -0.057
H 1.427 0.648 -0.696
H 2.140 -0.897 -2.519
H 1.110 -2.174 -1.818
H -1.104 0.616 -0.683
H -1.764 -0.250 0.735

Rotational constants (GHz): 1.454, 0.483, 0.410

## CCc1cccc(S(=O)(=O)NC[N+](=O)[O-])c1, C9H12N2O4S

28
CCc1cccc(S(=O)(=O)NC[N+](=O)[O-])c1
C -0.907 3.112 -0.064
C -1.217 2.242 1.154
C -1.258 0.784 0.792
C -2.395 0.225 0.207
C -2.431 -1.111 -0.175
C -1.318 -1.920 0.008
C -0.184 -1.364 0.588
S 1.265 -2.344 0.747
O 2.070 -1.779 1.778
O 0.893 -3.717 0.720
N 2.124 -2.116 -0.650
C 2.731 -0.864 -0.903
N 1.792 0.150 -1.552
O 0.881 -0.283 -2.234
O 2.061 1.325 -1.371
C -0.146 -0.032 0.989
H -0.883 4.166 0.209
H 0.055 2.844 -0.497
H -1.666 2.977 -0.834
H -2.176 2.535 1.582
H -0.461 2.402 1.924
H -3.268 0.848 0.054
H -3.328 -1.524 -0.613
H -1.323 -2.962 -0.276
H 1.720 -2.588 -1.447
H 3.545 -0.958 -1.617
H 3.081 -0.408 0.016
H 0.743 0.361 1.465

Rotational constants (GHz): 0.665, 0.435, 0.337

## CP(C)CCOc1cc[nH]n1, C7H13N2OP

24
CP(C)CCOc1cc[nH]n1
C -1.055 3.198 1.961
P 0.058 1.865 1.359
C 0.315 2.477 -0.353
C -1.234 0.573 1.077
C -0.675 -0.790 0.746
O 0.019 -0.684 -0.501
C 0.588 -1.822 -0.930
C 1.317 -1.941 -2.133
C 1.702 -3.260 -2.152
N 1.213 -3.827 -1.031
N 0.520 -2.959 -0.257
H -1.904 3.352 1.292
H -0.496 4.130 2.038
H -1.427 2.948 2.954
H -0.633 2.699 -0.846
H 0.847 1.725 -0.930
H 0.918 3.384 -0.319
H -1.937 0.894 0.304
H -1.792 0.484 2.013
H 0.021 -1.132 1.513
H -1.465 -1.537 0.649
H 1.519 -1.178 -2.861
H 2.273 -3.824 -2.867
H 1.309 -4.776 -0.725

Rotational constants (GHz): 2.896, 0.404, 0.371